## Enthalpies of homolysis, calculated (isolated molecules, 298.15 K, ±0.5 kcal/mol)

### COCNC(=O)OC

| bond | radicals formed | enthalpy of homolysis (kcal/mol) |
| --- | --- | --- |
| N-H | COC[N]C(=O)OC + [H] | 109.4 |
| C-N | COC[NH] + CO[C]=O | 102.7 |
| C-O | COCN[C]=O + C[O] | 99.8 |
| C-H | [CH2]OC(=O)NCOC + [H] | 99.3 |
| C-N | [CH2]OC + COC([NH])=O | 96.9 |
| C-H | [CH2]OCNC(=O)OC + [H] | 96.7 |
| C-H | CO[CH]NC(=O)OC + [H] | 95.7 |
| C-O | COCNC([O])=O + [CH3] | 87.8 |
| C-O | [CH3] + COC(=O)NC[O] | 84.7 |
| C-O | C[O] + [CH2]NC(=O)OC | 83.5 |

### COCNC(=O)OCBr

| bond | radicals formed | enthalpy of homolysis (kcal/mol) |
| --- | --- | --- |
| N-H | COC[N]C(=O)OCBr + [H] | 111.1 |
| C-N | COC[NH] + O=[C]OCBr | 104.7 |
| C-H | COCNC(=O)O[CH]Br + [H] | 99.9 |
| C-N | [CH2]OC + [NH]C(=O)OCBr | 98.9 |
| C-H | CO[CH]NC(=O)OCBr + [H] | 97.4 |
| C-H | [CH2]OCNC(=O)OCBr + [H] | 97.4 |
| C-O | COCN[C]=O + [O]CBr | 96.9 |
| C-O | COCNC([O])=O + [CH2]Br | 87.8 |
| C-O | [CH3] + [O]CNC(=O)OCBr | 85.3 |
| C-O | C[O] + [CH2]NC(=O)OCBr | 84.0 |
| C-Br | [CH2]OC(=O)NCOC + [Br] | 68.8 |

### COCNC(=O)OCC#N

| bond | radicals formed | enthalpy of homolysis (kcal/mol) |
| --- | --- | --- |
| C-C | [CH2]OC(=O)NCOC + [C]#N | 114.6 |
| N-H | COC[N]C(=O)OCC#N + [H] | 110.6 |
| C-N | COC[NH] + N#CCO[C]=O | 105.3 |
| C-O | COCN[C]=O + N#CC[O] | 100.4 |
| C-N | [CH2]OC + N#CCOC([NH])=O | 98.5 |
| C-H | [CH2]OCNC(=O)OCC#N + [H] | 97.5 |
| C-H | CO[CH]NC(=O)OCC#N + [H] | 96.0 |
| C-H | COCNC(=O)O[CH]C#N + [H] | 90.3 |
| C-O | [CH3] + N#CCOC(=O)NC[O] | 85.4 |
| C-O | C[O] + [CH2]NC(=O)OCC#N | 84.1 |
| C-O | COCNC([O])=O + [CH2]C#N | 77.2 |

### COCNC(=O)OCC(=O)O

| bond | radicals formed | enthalpy of homolysis (kcal/mol) |
| --- | --- | --- |
| O-H | COCNC(=O)OCC([O])=O + [H] | 111.5 |
| N-H | COC[N]C(=O)OCC(=O)O + [H] | 110.1 |
| C-O | COCNC(=O)OC[C]=O + [OH] | 109.5 |
| C-N | COC[NH] + O=[C]OCC(=O)O | 105.5 |
| C-O | COCN[C]=O + [O]CC(=O)O | 101.6 |
| C-N | [CH2]OC + [NH]C(=O)OCC(=O)O | 98.3 |
| C-H | [CH2]OCNC(=O)OCC(=O)O + [H] | 97.8 |
| C-H | CO[CH]NC(=O)OCC(=O)O + [H] | 96.7 |
| C-H | COCNC(=O)O[CH]C(=O)O + [H] | 95.6 |
| C-C | [CH2]OC(=O)NCOC + O=[C]O | 90.7 |
| C-O | [CH3] + [O]CNC(=O)OCC(=O)O | 85.6 |
| C-O | C[O] + [CH2]NC(=O)OCC(=O)O | 84.6 |
| C-O | COCNC([O])=O + [CH2]C(=O)O | 84.1 |

### COCNC(=O)OCC(C)(C)C

| bond | radicals formed | enthalpy of homolysis (kcal/mol) |
| --- | --- | --- |
| N-H | COC[N]C(=O)OCC(C)(C)C + [H] | 107.5 |
| C-H | [CH2]C(C)(C)COC(=O)NCOC + [H] | 102.2 |
| C-N | COC[NH] + CC(C)(C)CO[C]=O | 100.7 |
| C-O | COCN[C]=O + CC(C)(C)C[O] | 97.5 |
| C-H | COCNC(=O)O[CH]C(C)(C)C + [H] | 97.1 |
| C-N | [CH2]OC + CC(C)(C)COC([NH])=O | 95.1 |
| C-H | [CH2]OCNC(=O)OCC(C)(C)C + [H] | 94.9 |
| C-H | CO[CH]NC(=O)OCC(C)(C)C + [H] | 94.1 |
| C-O | COCNC([O])=O + [CH2]C(C)(C)C | 89.4 |
| C-C | COCNC(=O)OC[C](C)C + [CH3] | 87.2 |
| C-C | [CH2]OC(=O)NCOC + C[C](C)C | 85.9 |
| C-O | [CH3] + CC(C)(C)COC(=O)NC[O] | 83.1 |
| C-O | C[O] + [CH2]NC(=O)OCC(C)(C)C | 82.0 |

### COCNC(=O)OCC(C)=O

| bond | radicals formed | enthalpy of homolysis (kcal/mol) |
| --- | --- | --- |
| N-H | COC[N]C(=O)OCC(C)=O + [H] | 109.8 |
| C-N | COC[NH] + CC(=O)CO[C]=O | 105.3 |
| C-O | COCN[C]=O + CC(=O)C[O] | 99.8 |
| C-N | [CH2]OC + CC(=O)COC([NH])=O | 98.1 |
| C-H | [CH2]OCNC(=O)OCC(C)=O + [H] | 97.8 |
| C-H | [CH2]C(=O)COC(=O)NCOC + [H] | 97.4 |
| C-H | CO[CH]NC(=O)OCC(C)=O + [H] | 96.7 |
| C-H | COCNC(=O)O[CH]C(C)=O + [H] | 91.6 |
| C-C | COCNC(=O)OC[C]=O + [CH3] | 85.9 |
| C-O | [CH3] + CC(=O)COC(=O)NC[O] | 85.6 |
| C-O | C[O] + [CH2]NC(=O)OCC(C)=O | 84.6 |
| C-O | COCNC([O])=O + [CH2]C(C)=O | 83.4 |
| C-C | [CH2]OC(=O)NCOC + C[C]=O | 82.6 |